**Enthalpies of isomers of C7H8ClNO, calculated (isolated molecules, 298.15 K, from a machine-learned potential, ±0.8 kJ/mol)**

isomer	enthalpy above the lowest of these (kJ/mol)
ClC[C@H]1N[C@@H]1c1ccco1	0
ClC[C@H]1N[C@H]1c1ccco1	4